# Computed tautomers (isolated molecules, 298.15 K, ±2 kJ/mol)

tautomer A: tautomer B; ΔH (A to B) (kJ/mol); ΔG (A to B) (kJ/mol); B at equilibrium (%)
O=CN(CC(=O)O)Cc1ccc(F)cc1: O=CN(C=C(O)O)Cc1ccc(F)cc1; 84; 88; <1
O=CN(CCC(=O)O)CC(F)(F)F: O=CN(CC=C(O)O)CC(F)(F)F; 77; 81; <1
O=CN(C[SiH3])CCC(=O)O: O=CN(C[SiH3])CC=C(O)O; 75; 80; <1
O=CN(Cc1cccs1)C[N+](=O)[O-]: O=CN(C=[N+]([O-])O)Cc1cccs1; 55; 55; <1